# Computed heats of reaction (gas phase, 298.15 K, ±4 kJ/mol)

reaction: heat of reaction (kJ/mol)
NCc1nn[nH]n1 + ClCl (chlorine) → NC(Cl)c1nn[nH]n1 + Cl (hydrogen chloride): -136
CC(=O)NC1CCCCC1c1ccccc1 + O (water) → CC(=O)O (acetic acid) + NC1CCCCC1c1ccccc1: 23
CC(=O)NC1CCCCC1c1ccccc1 + O[N+](=O)[O-] (nitric acid) → CC(=O)NC1CCCCC1c1cccc([N+](=O)[O-])c1 + O (water): -131
CC(=O)NC1CCCCC1c1ccccc1 + O[N+](=O)[O-] (nitric acid) → CC(=O)NC1CCCCC1c1ccccc1[N+](=O)[O-] + O (water): -105
CC(=O)NC1CCCCC1c1ccccc1 + ClCl (chlorine) → CC(=O)NC1CCCCC1c1ccccc1Cl + Cl (hydrogen chloride): -125
CC(=O)NC1CCCCC1c1ccccc1 + ClCl (chlorine) → CC(=O)NC1CCC(Cl)CC1c1ccccc1 + Cl (hydrogen chloride): -134
CC(=O)NC1CCCCC1c1ccccc1 + ClCl (chlorine) → CC(=O)NC1CCCCC1c1cccc(Cl)c1 + Cl (hydrogen chloride): -123
CC(=O)NC1CCCCC1c1ccccc1 + C (methane) → CC (ethane) + O=CNC1CCCCC1c1ccccc1: 37
CC(=O)NC1CCCCC1c1ccccc1 + ClCl (chlorine) → CC(=O)NC1(Cl)CCCCC1c1ccccc1 + Cl (hydrogen chloride): -128
C#CCNC(=O)C(S)CC + [H][H] (hydrogen) → C=CCNC(=O)C(S)CC: -175
C#CCNC(=O)C(S)CC + C (methane) → C#CC (propyne) + CCC(S)C(=O)NC: 4
C#CCNC(=O)C(S)CC + C (methane) → C#CCNC(=O)C(C)S + CC (ethane): 13
C#CCNC(=O)C(S)CC + ClCl (chlorine) → C#CCNC(=O)C(S)C(C)Cl + Cl (hydrogen chloride): -131
C#CCNC(=O)C(S)CC + O (water) → C#CCN (aminomethylacetylene) + CCC(S)C(=O)O: 25
C#CCNC(=O)C(S)CC + ClCl (chlorine) → C#CCNC(=O)C(S)CCCl + Cl (hydrogen chloride): -118
CC(=O)C(=O)CC(C)(C)C + O (water) → CC(C)(C)CC(=O)C(C)(O)O: -33
CC(=O)C(=O)CC(C)(C)C + C (methane) → CC (ethane) + CC(C)(C)CC(=O)C=O: 46
CC(=O)C(=O)CC(C)(C)C + NO (hydroxylamine) → CC(=O)C(CC(C)(C)C)=NO + O (water): -63
CC(=O)C(=O)CC(C)(C)C + [H][H] (hydrogen) → CC(O)C(=O)CC(C)(C)C: -78
CC(=O)C(=O)CC(C)(C)C + NO (hydroxylamine) → CC(=NO)C(=O)CC(C)(C)C + O (water): -61
CC(=O)C(=O)CC(C)(C)C + ClCl (chlorine) → CC(C)(C)CC(=O)C(=O)CCl + Cl (hydrogen chloride): -100
CC(=O)C(=O)CC(C)(C)C + C#N (hydrogen cyanide) → CC(=O)C(O)(C#N)CC(C)(C)C: -49
CC(=O)C(=O)CC(C)(C)C + C#N (hydrogen cyanide) → CC(C)(C)CC(=O)C(C)(O)C#N: -56
O=C(O)c1ccc2ccc(O)nc2c1 + CN (methylamine) → CNC(=O)c1ccc2ccc(O)nc2c1 + O (water): -26
O=C(O)c1ccc2ccc(O)nc2c1 + O[N+](=O)[O-] (nitric acid) → O=C(O)c1cc([N+](=O)[O-])c2ccc(O)nc2c1 + O (water): -107
O=C(O)c1ccc2ccc(O)nc2c1 + ClCl (chlorine) → O=C(O)c1cc(Cl)c2ccc(O)nc2c1 + Cl (hydrogen chloride): -120
O=C(O)c1ccc2ccc(O)nc2c1 → Oc1ccc2ccccc2n1 + O=C=O (carbon dioxide): -18
O=C(O)c1ccc2ccc(O)nc2c1 + C (methane) → Cc1ccc2ccc(O)nc2c1 + O=CO (formic acid): 38
O=C(O)c1ccc2ccc(O)nc2c1 + CO (methanol) → COC(=O)c1ccc2ccc(O)nc2c1 + O (water): -21
O=C(O)c1ccc2ccc(O)nc2c1 + O[N+](=O)[O-] (nitric acid) → O=C(O)c1ccc2cc([N+](=O)[O-])c(O)nc2c1 + O (water): -104
O=C(O)c1ccc2ccc(O)nc2c1 + ClCl (chlorine) → O=C(O)c1cc2nc(O)ccc2cc1Cl + Cl (hydrogen chloride): -97
C[Si](C)(C)N1CC1F + ClCl (chlorine) → C[Si](C)(C)N1CC1(F)Cl + Cl (hydrogen chloride): -125
C[Si](C)(C)N1CC1F + ClCl (chlorine) → C[Si](C)(CCl)N1CC1F + Cl (hydrogen chloride): -108
CC(=O)NC(S)NC(=O)c1ccccc1 + O[N+](=O)[O-] (nitric acid) → CC(=O)NC(S)NC(=O)c1ccccc1[N+](=O)[O-] + O (water): -111
CC(=O)NC(S)NC(=O)c1ccccc1 + ClCl (chlorine) → CC(=O)NC(S)NC(=O)c1ccccc1Cl + Cl (hydrogen chloride): -111
CC(=O)NC(S)NC(=O)c1ccccc1 + O (water) → CC(=O)NC(N)S + O=C(O)c1ccccc1 (benzoic acid): 16
CC(=O)NC(S)NC(=O)c1ccccc1 + C (methane) → CC (ethane) + O=CNC(S)NC(=O)c1ccccc1: 49
CC(=O)NC(S)NC(=O)c1ccccc1 + ClCl (chlorine) → CC(=O)NC(S)NC(=O)c1ccc(Cl)cc1 + Cl (hydrogen chloride): -121
CC(=O)NC(S)NC(=O)c1ccccc1 + O[N+](=O)[O-] (nitric acid) → CC(=O)NC(S)NC(=O)c1ccc([N+](=O)[O-])cc1 + O (water): -117
CC(=O)NC(S)NC(=O)c1ccccc1 + C (methane) → CC(=O)NC(S)NC=O + Cc1ccccc1 (toluene): 39
CC(=O)NC(S)NC(=O)c1ccccc1 + ClCl (chlorine) → O=C(CCl)NC(S)NC(=O)c1ccccc1 + Cl (hydrogen chloride): -109